# Geometry, calculated (isolated molecules, Å, at the energy minimum)

23
C7H13O2P
O -1.272 0.795 1.431
H 0.704 -0.443 -2.033
H 0.310 1.877 -0.833
H -0.190 -2.554 2.313
C -0.474 -0.809 -0.238
H 2.369 0.352 -0.306
C -0.858 0.537 0.323
H 3.048 -0.347 1.156
H -1.771 2.667 0.409
H -1.278 -1.513 -0.010
P 1.067 -1.552 0.497
H 1.644 0.726 1.278
C -0.346 -0.556 -1.756
C -1.094 0.762 -2.011
C -0.749 1.579 -0.776
H 0.107 -0.837 2.648
C 0.541 -1.750 2.242
H 1.412 -2.035 2.832
O -1.565 2.687 -0.534
H -2.173 0.599 -2.026
H -0.805 1.247 -2.940
H -0.742 -1.383 -2.340
C 2.116 -0.051 0.674
SMILES: CP(C)[C@@H]1CC[C@@H](O)C1=O

18
C5H11NSi
Si -1.971 0.788 1.788
H 0.391 0.572 1.046
H -1.699 1.866 2.762
H 2.033 -1.374 -0.228
H -0.305 0.202 -2.479
H -2.967 -0.140 2.350
H -2.505 1.382 0.546
H 3.475 -0.453 -0.929
H 1.993 1.043 -2.109
H -0.693 -1.892 -1.406
C -0.462 -1.042 -0.768
N -0.660 -1.214 0.478
C -0.373 -0.127 1.400
C 0.075 0.185 -1.455
C 1.579 0.249 -1.498
C 2.405 -0.570 -0.850
H -0.310 1.089 -0.977
H -0.008 -0.564 2.330
SMILES: C=CC/C=N\C[SiH3]

30
C11H15NO3
H -0.701 -4.507 -2.325
C -1.240 -0.483 0.581
O -0.803 -0.970 -3.701
H 2.369 0.735 3.302
C 1.488 1.056 2.761
H 1.432 4.187 3.686
H 0.443 0.644 -2.025
H 2.468 2.984 4.177
H -1.563 -0.545 -3.278
C -0.763 1.861 1.364
H 1.033 -1.527 -3.162
C 0.065 -1.357 -2.682
C 1.129 2.403 2.767
H -1.642 2.185 0.821
H 1.020 -0.915 2.075
C -0.007 2.796 2.055
C -0.411 -3.646 -2.920
C 0.725 0.127 2.064
O -0.349 -2.539 -2.038
H -2.286 -0.458 0.881
O -2.151 0.164 -1.528
H -1.142 -3.478 -3.709
H 0.567 -3.832 -3.373
H -0.850 -1.491 0.730
C 0.175 -0.313 -1.579
C -0.413 0.510 1.359
C -1.169 -0.178 -0.894
H -0.297 3.839 2.045
N 1.923 3.351 3.415
H 0.947 -0.602 -0.870
SMILES: CO[C@@H](O)CC(=O)Cc1ccc(N)cc1

32
C13H17NO
H 0.545 -3.328 -0.295
H -0.706 -1.277 1.050
C 0.283 -0.928 1.340
C 1.198 -0.714 0.397
C -1.239 3.004 0.337
C -0.162 2.325 -0.224
H 0.672 0.385 -2.800
N -0.381 0.454 3.288
C -1.671 1.009 -1.542
C 0.929 -0.835 -1.070
H 1.597 -4.700 -0.955
H 0.009 -1.405 -1.238
H 1.523 -0.335 2.960
C 1.365 -3.648 -0.917
C -2.752 1.681 -0.982
H 0.294 -1.504 3.404
O 2.008 -1.469 -1.755
H -1.844 0.236 -2.282
H 1.727 1.086 -1.577
C 0.484 -0.621 2.793
H 0.848 2.577 0.074
H -1.345 0.146 3.290
H -1.064 3.785 1.064
H -0.343 1.235 2.643
C 2.124 -2.813 -1.627
H -3.377 3.205 0.398
C -0.364 1.319 -1.168
C 0.794 0.541 -1.728
C -2.538 2.679 -0.037
H -3.758 1.430 -1.286
H 2.187 -0.352 0.665
H 2.957 -3.168 -2.218
SMILES: C=CO[C@@H](/C=C/CN)Cc1ccccc1

32
C13H17NO
H -1.167 -3.281 3.268
H -1.214 -2.208 1.764
C 1.302 0.963 1.237
H -0.554 2.317 -0.975
C -0.720 -2.497 2.677
C -0.833 -0.062 -3.452
H 0.869 -2.272 4.044
H 2.194 -1.263 0.098
C 1.108 -1.309 0.182
H 0.998 0.967 -3.892
C -0.852 -1.304 -1.389
H 2.312 1.017 1.626
O 1.134 -0.938 2.580
C 0.475 0.333 -3.191
C 0.679 -0.392 1.339
C 0.750 2.047 0.686
H -1.329 0.264 -4.355
H 0.836 -2.333 0.437
C -1.496 -0.885 -2.548
H -2.510 -1.203 -2.746
C -0.628 2.170 0.104
H -1.449 3.197 1.664
H 2.125 0.233 -1.822
H 1.344 2.956 0.657
H -1.371 -1.953 -0.693
N -1.413 3.276 0.656
C 1.112 -0.085 -2.027
C 0.456 -0.906 -1.111
C 0.408 -1.941 3.124
H -0.411 -0.317 1.361
H -1.193 1.250 0.240
H -0.961 4.158 0.456
SMILES: C=CO[C@@H](/C=C\CN)Cc1ccccc1